Vibrations (computed, gas phase, harmonic)

C1=C[C@H](c2cccs2)CCC1, C10H12S:

Vibrational wavenumbers, cm⁻¹: 38, 74, 120, 199, 256, 260, 363, 414, 453, 505, 541, 576, 621, 669, 707, 736, 758, 796, 839, 852, 866, 896, 902, 917, 936, 994, 1014, 1055, 1061, 1076, 1095, 1110, 1139, 1159, 1182, 1254, 1262, 1288, 1330, 1348, 1361, 1385, 1392, 1393, 1429, 1480, 1482, 1493, 1502, 1575, 1702, 3014, 3020, 3034, 3039, 3064, 3087, 3091, 3150, 3172, 3211, 3224, 3254
Zero-point energy: 121.8 kcal/mol
Entropy at 298.15 K (vibrations below 60 cm^-1 counted as 60): 405.7 J/(mol K)
Rotational constants (GHz): 2.136, 0.636, 0.593

C=C(CO/C=C/C(C)(C)C)C(N)=O, C10H17NO2:

Vibrational wavenumbers, cm⁻¹: 32, 36, 61, 96, 114, 132, 179, 222, 242, 288, 292, 296, 318, 334, 349, 374, 392, 403, 472, 476, 486, 537, 564, 608, 670, 705, 775, 808, 822, 833, 943, 952, 961, 966, 967, 982, 988, 1006, 1041, 1052, 1056, 1133, 1176, 1246, 1248, 1252, 1285, 1312, 1334, 1365, 1384, 1398, 1402, 1407, 1428, 1448, 1486, 1491, 1495, 1510, 1511, 1514, 1526, 1629, 1690, 1704, 1765, 3012, 3024, 3026, 3031, 3070, 3099, 3103, 3106, 3108, 3110, 3112, 3155, 3167, 3216, 3256, 3568, 3706
Zero-point energy: 162.7 kcal/mol
Entropy at 298.15 K (vibrations below 60 cm^-1 counted as 60): 503.9 J/(mol K)
Rotational constants (GHz): 1.913, 0.294, 0.278

C=C(CO/C=C\C(C)(C)C)C(N)=O, C10H17NO2:

Vibrational wavenumbers, cm⁻¹: 20, 34, 56, 65, 96, 129, 221, 238, 263, 273, 290, 295, 298, 314, 368, 372, 385, 406, 442, 484, 532, 569, 590, 651, 686, 725, 731, 759, 788, 824, 909, 928, 948, 951, 959, 964, 986, 995, 1047, 1054, 1074, 1121, 1133, 1234, 1248, 1260, 1277, 1302, 1317, 1384, 1391, 1393, 1398, 1419, 1436, 1449, 1484, 1494, 1496, 1503, 1507, 1511, 1528, 1627, 1685, 1710, 1763, 3025, 3027, 3032, 3044, 3100, 3102, 3104, 3109, 3113, 3120, 3124, 3151, 3164, 3186, 3252, 3563, 3703
Zero-point energy: 162.6 kcal/mol
Entropy at 298.15 K (vibrations below 60 cm^-1 counted as 60): 505.4 J/(mol K)
Rotational constants (GHz): 1.572, 0.391, 0.359

O=S(=O)(Nc1cnccn1)[C@]12CCC[C@H]1CCO2, C11H15N3O3S:

Vibrational wavenumbers, cm⁻¹: 32, 43, 63, 93, 127, 154, 174, 201, 224, 245, 279, 285, 305, 351, 379, 414, 425, 445, 477, 547, 562, 576, 596, 619, 623, 636, 692, 770, 777, 823, 841, 853, 862, 898, 921, 926, 945, 951, 962, 984, 987, 993, 1028, 1040, 1046, 1067, 1085, 1092, 1156, 1167, 1180, 1189, 1205, 1214, 1215, 1242, 1257, 1272, 1279, 1302, 1322, 1332, 1337, 1349, 1359, 1373, 1381, 1396, 1426, 1453, 1477, 1492, 1500, 1513, 1518, 1526, 1589, 1629, 3048, 3052, 3055, 3061, 3064, 3099, 3106, 3118, 3123, 3132, 3139, 3186, 3204, 3224, 3563
Zero-point energy: 167.6 kcal/mol
Entropy at 298.15 K (vibrations below 60 cm^-1 counted as 60): 515.7 J/(mol K)
Rotational constants (GHz): 0.866, 0.273, 0.251

O=S(=O)(Nc1cnccn1)[C@]12CCC[C@@H]1CCO2, C11H15N3O3S:

Vibrational wavenumbers, cm⁻¹: 29, 34, 54, 140, 149, 155, 172, 197, 228, 243, 281, 299, 302, 334, 368, 386, 425, 462, 511, 521, 565, 582, 617, 624, 626, 674, 696, 713, 766, 770, 831, 847, 853, 863, 895, 926, 936, 952, 960, 975, 983, 991, 1021, 1028, 1038, 1084, 1100, 1165, 1171, 1177, 1183, 1194, 1209, 1215, 1224, 1236, 1245, 1272, 1276, 1285, 1311, 1321, 1328, 1341, 1358, 1380, 1384, 1422, 1431, 1454, 1488, 1503, 1506, 1515, 1523, 1526, 1588, 1630, 2982, 3070, 3074, 3077, 3081, 3091, 3120, 3126, 3127, 3144, 3155, 3186, 3204, 3221, 3564
Zero-point energy: 167.7 kcal/mol
Entropy at 298.15 K (vibrations below 60 cm^-1 counted as 60): 511.3 J/(mol K)
Rotational constants (GHz): 0.800, 0.306, 0.286

C/N=C(/CC=O)C(F)(F)F, C5H6F3NO:

Vibrational wavenumbers, cm⁻¹: 44, 70, 101, 131, 142, 217, 251, 283, 308, 361, 480, 502, 531, 582, 646, 726, 765, 836, 924, 976, 1085, 1111, 1123, 1179, 1198, 1221, 1240, 1331, 1368, 1415, 1446, 1451, 1495, 1521, 1740, 1785, 2949, 3053, 3053, 3108, 3126, 3143
Zero-point energy: 70.1 kcal/mol
Entropy at 298.15 K (vibrations below 60 cm^-1 counted as 60): 418.9 J/(mol K)
Rotational constants (GHz): 1.747, 1.205, 0.948